## Vibrations (computed, gas phase, harmonic)

### COC[Si](C)(C)[C@@H]1[C@@H](OC)C[C@@]1(F)Cl, C9H18ClFO2Si

Harmonic vibrations (cm^-1): 24, 50, 58, 83, 87, 92, 104, 124, 150, 156, 169, 183, 191, 210, 222, 241, 246, 273, 304, 343, 370, 374, 410, 436, 517, 536, 658, 695, 709, 714, 752, 757, 796, 828, 862, 865, 880, 946, 966, 969, 1009, 1041, 1084, 1127, 1153, 1159, 1183, 1186, 1187, 1200, 1211, 1242, 1245, 1266, 1268, 1287, 1294, 1297, 1330, 1408, 1459, 1462, 1466, 1468, 1470, 1476, 1487, 1490, 1496, 1499, 1517, 1518, 2960, 2995, 3010, 3011, 3030, 3030, 3050, 3053, 3063, 3074, 3092, 3108, 3111, 3124, 3125, 3130, 3144, 3164
Zero-point energy: 686 kJ/mol
Entropy at 298.15 K (vibrations below 60 cm^-1 counted as 60): 580.9 J/(mol K)
Rotational constants (GHz): 0.625, 0.422, 0.351

### ClC[C@H]1C=C[C@H](c2ccccc2)C=C1, C13H13Cl

Harmonic vibrations (cm^-1): 22, 25, 75, 90, 134, 178, 241, 271, 328, 354, 410, 431, 470, 544, 566, 580, 626, 656, 710, 720, 750, 773, 784, 822, 858, 873, 922, 927, 939, 988, 988, 997, 1005, 1006, 1019, 1034, 1050, 1084, 1099, 1119, 1172, 1185, 1188, 1198, 1218, 1224, 1261, 1275, 1337, 1339, 1345, 1366, 1377, 1411, 1445, 1487, 1488, 1530, 1633, 1651, 1684, 1730, 3004, 3009, 3083, 3147, 3150, 3159, 3168, 3171, 3173, 3184, 3186, 3195, 3207
Zero-point energy: 585 kJ/mol
Entropy at 298.15 K (vibrations below 60 cm^-1 counted as 60): 461.0 J/(mol K)
Rotational constants (GHz): 2.061, 0.247, 0.243

### CC(C)c1cc(CO)cc(-c2ccccc2)n1, C15H17NO

Harmonic vibrations (cm^-1): 28, 35, 42, 73, 89, 125, 143, 191, 212, 227, 241, 249, 264, 283, 318, 328, 404, 410, 418, 480, 492, 562, 609, 623, 630, 665, 673, 706, 766, 793, 854, 860, 871, 894, 912, 933, 941, 960, 978, 993, 1006, 1007, 1018, 1044, 1049, 1078, 1099, 1102, 1138, 1151, 1169, 1174, 1195, 1202, 1214, 1250, 1271, 1283, 1317, 1334, 1348, 1353, 1392, 1396, 1414, 1444, 1452, 1476, 1491, 1496, 1498, 1506, 1514, 1522, 1536, 1611, 1631, 1651, 1657, 3004, 3034, 3035, 3038, 3040, 3110, 3112, 3120, 3124, 3170, 3179, 3187, 3197, 3205, 3214, 3236, 3866
Zero-point energy: 751 kJ/mol
Entropy at 298.15 K (vibrations below 60 cm^-1 counted as 60): 534.9 J/(mol K)
Rotational constants (GHz): 0.535, 0.348, 0.223

### O=C(Oc1cccc2c1CCC2)N1C[C@@H]2CCCC[C@H]2C1, C18H23NO2

Harmonic vibrations (cm^-1): 14, 36, 49, 57, 106, 120, 150, 163, 176, 186, 218, 235, 248, 279, 299, 323, 331, 341, 427, 460, 467, 491, 507, 530, 553, 562, 589, 595, 623, 700, 707, 750, 770, 784, 804, 831, 847, 857, 872, 874, 875, 898, 911, 930, 936, 959, 977, 981, 986, 991, 1020, 1064, 1072, 1074, 1077, 1089, 1101, 1125, 1141, 1151, 1154, 1169, 1172, 1194, 1201, 1211, 1216, 1241, 1243, 1245, 1270, 1273, 1283, 1291, 1306, 1323, 1327, 1327, 1332, 1346, 1356, 1361, 1363, 1377, 1380, 1389, 1416, 1421, 1444, 1485, 1488, 1491, 1493, 1496, 1500, 1507, 1510, 1514, 1525, 1532, 1635, 1663, 1785, 2988, 2999, 3018, 3019, 3021, 3025, 3025, 3028, 3030, 3045, 3052, 3073, 3075, 3079, 3084, 3091, 3095, 3106, 3113, 3115, 3181, 3195, 3208
Zero-point energy: 1006 kJ/mol
Entropy at 298.15 K (vibrations below 60 cm^-1 counted as 60): 566.8 J/(mol K)
Rotational constants (GHz): 0.894, 0.129, 0.124